Conformers of COc1nccc(-c2ccc(C)cc2)n1, calculated (isolated molecules, atoms numbered as in the SMILES, hydrogens last, ±0.1 kcal/mol)

| conformer | shape | ΔE (kcal/mol) |
| --- | --- | --- |
| 1 | C1-O2-C3-N4 0°; C6-C7-C8-C9 -18° | 0.00 |
| 2 | C1-O2-C3-N4 -180°; C6-C7-C8-C9 -22° | 0.18 |
| 3 | C1-O2-C3-N4 180°; C6-C7-C8-C9 -158° | 0.18 |